Calculated positions (Å) and forces (meV/Å, ±9), distorted molecules. Atoms in the order of the SMILES, hydrogens last

**C#C[C@@H]1C(=O)OC[C@H]1C=O**

Energy above the relaxed shape: 566 meV

C1: at (0.274, -2.181, 2.096); force (1561, -3591, 5224)
C2: at (0.087, -1.541, 1.135); force (-719, 2712, -3095)
C3: at (-0.185, -0.710, -0.029); force (868, -518, -1139)
C4: at (0.822, -1.049, -1.207); force (-377, 353, -862)
O5: at (1.274, -2.100, -1.571); force (-461, 930, 738)
O6: at (1.070, 0.127, -1.896); force (-461, -667, 757)
C7: at (0.345, 1.243, -1.293); force (48, 293, -3079)
C8: at (0.052, 0.834, 0.057); force (-527, -1458, 3142)
C9: at (-1.120, 1.483, 0.718); force (-1894, 589, 330)
O10: at (-1.823, 2.349, 0.219); force (948, -514, 3)
H11: at (0.574, -2.812, 2.999); force (-802, 1391, -2005)
H12: at (-1.191, -0.966, -0.378); force (73, 232, -245)
H13: at (-0.630, 1.403, -1.849); force (1207, -79, 428)
H14: at (1.022, 2.095, -1.453); force (-569, -147, 389)
H15: at (0.882, 0.876, 0.763); force (321, 471, -124)
H16: at (-1.478, 1.079, 1.705); force (783, 6, -465)

**CP(C)/C=C/C=C\C(F)F**

Energy above the relaxed shape: 990 meV

C1: at (1.997, -1.294, -0.756); force (-1336, -1628, -2118)
P2: at (1.370, -1.828, 0.799); force (74, -416, 1687)
C3: at (2.643, -1.079, 1.940); force (-4659, 3045, -732)
C4: at (0.050, -0.657, 1.078); force (-2929, 1097, -758)
C5: at (-0.758, 0.015, 0.116); force (5026, -3149, 1073)
C6: at (-1.838, 0.802, 0.425); force (-2738, 1618, -42)
C7: at (-2.566, 1.534, -0.479); force (-402, 195, 2039)
C8: at (-2.285, 1.636, -1.941); force (-2014, -850, 2033)
F9: at (-1.992, 2.879, -2.229); force (757, 1694, -864)
F10: at (-3.422, 1.320, -2.628); force (-84, -51, -275)
H11: at (1.237, -1.710, -1.511); force (1109, 913, 713)
H12: at (2.917, -1.802, -0.984); force (481, -130, -36)
H13: at (2.103, -0.248, -0.830); force (124, 1243, -278)
H14: at (3.497, -1.565, 1.888); force (4054, -2260, -183)
H15: at (2.726, -0.019, 1.613); force (309, -637, 349)
H16: at (2.225, -1.084, 2.931); force (39, -83, 483)
H17: at (-0.388, -0.676, 2.102); force (547, 149, -553)
H18: at (-0.328, -0.083, -0.881); force (-557, 343, -56)
H19: at (-2.156, 0.796, 1.482); force (158, 200, -655)
H20: at (-3.381, 2.165, -0.035); force (728, -622, -922)
H21: at (-1.547, 0.946, -2.210); force (1312, -670, -904)

**CC(=O)C[C@@H]1CC(=O)N1**

Energy above the relaxed shape: 2076 meV

C1: at (-1.239, -0.612, 2.570); force (2737, -3735, 1259)
C2: at (-0.134, -0.346, 1.597); force (4677, -2858, 1133)
O3: at (1.097, -0.783, 1.841); force (-5553, 2404, -1538)
C4: at (-0.599, 0.309, 0.304); force (7989, 4392, 3499)
C5: at (0.705, 0.586, -0.586); force (-4099, -1554, -927)
C6: at (0.346, 1.026, -2.051); force (-3135, -1545, 473)
C7: at (0.990, -0.268, -2.456); force (2613, -4929, -2575)
O8: at (1.323, -0.943, -3.494); force (-1623, 3214, 3455)
N9: at (1.198, -0.684, -1.123); force (-2041, 3754, -2461)
H10: at (-1.918, -1.293, 2.094); force (-667, -89, -385)
H11: at (-1.684, 0.266, 2.810); force (-1641, 2496, 939)
H12: at (-0.866, -1.210, 3.504); force (-487, 1490, -1661)
H13: at (-1.308, -0.195, -0.084); force (-4692, -3720, -3258)
H14: at (-1.001, 1.249, 0.658); force (-278, 506, -138)
H15: at (1.402, 1.235, -0.174); force (1196, 846, 1244)
H16: at (0.747, 1.909, -2.406); force (1183, 1613, -701)
H17: at (-0.800, 1.079, -2.319); force (2139, -332, 683)
H18: at (1.751, -1.319, -0.672); force (1680, -1951, 956)